Computed geometry and vibrations (isolated molecules, Å, at the energy minimum)

**OCC/C=C\COO, C5H10O3**

18
C5H10O3
H 0.2260 2.1051 0.5578
H -1.2115 -1.2594 0.2747
C 1.1606 -0.2540 1.6644
C -0.9951 0.0252 -1.9606
H 1.1607 -0.6649 -0.4334
H 1.9300 -1.0006 1.8700
H -1.4725 1.9678 -1.0501
H -0.0821 -0.5079 -2.2224
O -1.9476 -0.9107 -1.4622
C -0.7570 1.1557 -1.0032
O -1.2423 -1.7764 -0.5464
C 1.2548 0.2011 0.2185
C 0.2083 1.2283 -0.0828
H -1.4554 0.4000 -2.8748
H 2.2507 0.6276 0.0748
H 1.3123 0.5971 2.3344
H -0.2036 -1.1252 2.7714
O -0.1365 -0.8088 1.8700

Frequencies (harmonic, cm-1): 73, 104, 129, 162, 214, 235, 270, 323, 420, 466, 562, 573, 621, 745, 860, 879, 901, 960, 1003, 1020, 1040, 1054, 1099, 1157, 1204, 1250, 1286, 1300, 1315, 1355, 1373, 1392, 1447, 1452, 1481, 1491, 1528, 1712, 3015, 3042, 3060, 3065, 3111, 3120, 3134, 3168, 3674, 3866
Zero-point energy: 399 kJ/mol
Entropy at 298.15 K (vibrations below 60 cm^-1 counted as 60): 389.5 J/(mol K)
Rotational constants (GHz): 2.910, 1.501, 1.131

**OOC/C=C/Br, C3H5BrO2**

11
C3H5BrO2
C -0.3417 -0.3643 0.6397
H -1.8078 0.6002 -0.5585
H 1.1264 0.9537 1.4771
H 1.2330 -0.7964 -1.6856
O 1.4211 0.1467 -1.6094
H 0.3076 1.5928 0.0336
O 1.8368 0.2357 -0.2267
H -0.1005 -1.2452 1.2208
Br -2.8593 -1.5669 0.1623
C -1.5217 -0.2506 0.0414
C 0.7060 0.6943 0.5052

Frequencies (harmonic, cm-1): 60, 132, 164, 225, 240, 335, 395, 543, 736, 796, 853, 961, 990, 1045, 1106, 1233, 1297, 1309, 1373, 1380, 1479, 1668, 3054, 3112, 3181, 3214, 3768
Zero-point energy: 207 kJ/mol
Entropy at 298.15 K (vibrations below 60 cm^-1 counted as 60): 365.0 J/(mol K)
Rotational constants (GHz): 7.746, 0.751, 0.712

**OOC/C=C\C(F)F, C4H6F2O2**

14
C4H6F2O2
C -0.8179 -0.7169 0.4099
H -2.1801 0.8008 1.0564
F 2.1570 -0.4901 -1.2248
H 0.6473 0.7931 -1.3246
C -1.1520 0.7134 0.7084
F 0.5727 -0.6254 -2.7209
H -1.2951 -1.4561 1.0408
O -0.3893 1.2119 1.8034
H 0.2458 -2.2013 -0.6311
H -1.0181 1.3705 -0.1491
C 0.8272 -0.2712 -1.4310
H 1.3995 0.6209 1.6721
C 0.0469 -1.1435 -0.5115
O 0.9561 1.3939 1.3020

Frequencies (harmonic, cm-1): 30, 71, 123, 195, 233, 254, 361, 417, 458, 512, 607, 633, 791, 854, 969, 1003, 1013, 1043, 1088, 1137, 1162, 1261, 1294, 1356, 1368, 1371, 1390, 1468, 1500, 1723, 3070, 3123, 3157, 3169, 3188, 3768
Zero-point energy: 270 kJ/mol
Entropy at 298.15 K (vibrations below 60 cm^-1 counted as 60): 384.1 J/(mol K)
Rotational constants (GHz): 3.448, 1.219, 1.033

**OOC/C=C/C1CCC1, C7H12O2**

21
C7H12O2
H -0.1034 -1.7168 0.1156
H 0.1607 1.2842 -0.5304
C 0.5061 -0.8413 -0.1145
H 1.5548 -1.1259 1.8788
C 1.5318 -1.1875 -1.2252
H 1.8688 -0.2788 -1.7248
H -1.8048 1.7349 2.1387
H 3.5729 -1.3719 -0.2586
H -1.9016 2.4295 -0.7558
C -2.5053 1.6060 -0.3727
H 2.4281 -2.6753 0.1044
H 1.2364 -1.9181 -1.9747
C 1.7046 -0.7568 0.8666
C 2.5223 -1.6145 -0.1218
C -0.3535 0.3555 -0.2915
O -3.1443 2.0126 0.8361
H 2.0866 0.2636 0.9106
O -2.1102 2.5377 1.6982
H -3.3462 1.4306 -1.0449
C -1.6846 0.3721 -0.1904
H -2.2192 -0.5397 0.0565

Frequencies (harmonic, cm-1): 35, 78, 97, 112, 178, 221, 246, 332, 378, 405, 454, 572, 643, 781, 797, 827, 860, 912, 940, 952, 976, 996, 1003, 1038, 1042, 1081, 1131, 1202, 1206, 1235, 1258, 1259, 1266, 1281, 1285, 1302, 1333, 1364, 1377, 1404, 1478, 1482, 1492, 1517, 1717, 3048, 3055, 3056, 3063, 3070, 3105, 3116, 3120, 3121, 3136, 3147, 3754
Zero-point energy: 475 kJ/mol
Entropy at 298.15 K (vibrations below 60 cm^-1 counted as 60): 411.8 J/(mol K)
Rotational constants (GHz): 4.418, 0.634, 0.582

**OOC/C=C/[C@H]1CO1, C5H8O3**

16
C5H8O3
H 0.6466 1.6911 -1.7198
O 0.8795 3.0411 0.3393
O -0.5415 -1.7962 1.4902
C -0.6643 -0.0163 -0.2201
H 1.2587 -0.3705 0.5173
H -1.9118 -3.1789 0.6376
H -0.4372 -2.7710 -0.3917
C -1.3533 -1.0362 0.5992
C 1.3343 1.2311 -1.0093
O 1.9492 2.2447 -0.2200
H 0.7443 2.6008 1.1872
H -2.3093 -0.7417 1.0187
H 2.1782 0.8014 -1.5512
C -1.1340 -2.4715 0.3807
C 0.6495 0.2028 -0.1720
H -1.2891 0.5692 -0.8859

Frequencies (harmonic, cm-1): 46, 74, 132, 154, 199, 238, 353, 376, 422, 556, 637, 794, 825, 858, 890, 953, 994, 1005, 1042, 1075, 1097, 1136, 1166, 1177, 1267, 1278, 1310, 1332, 1375, 1385, 1431, 1479, 1525, 1722, 3046, 3102, 3112, 3133, 3158, 3170, 3212, 3763
Zero-point energy: 335 kJ/mol
Entropy at 298.15 K (vibrations below 60 cm^-1 counted as 60): 386.9 J/(mol K)
Rotational constants (GHz): 5.723, 0.874, 0.847

**OOC/C=C/CF, C4H7FO2**

14
C4H7FO2
O -1.1059 1.1289 -1.9812
H -1.3353 -0.7347 0.0951
H 1.2793 -1.6619 2.1774
C 0.6734 -0.3895 0.5705
C -0.3656 -0.4095 -0.2606
C -0.2675 0.0163 -1.6880
H -0.6502 -0.7567 -2.3561
H 0.9415 0.0088 2.6515
O -0.5161 2.2762 -1.3259
F -0.6546 -1.1718 2.3735
H -1.0286 2.3035 -0.5094
H 1.6437 -0.0554 0.2177
H 0.7609 0.2528 -1.9641
C 0.6249 -0.8070 1.9997

Frequencies (harmonic, cm-1): 58, 77, 154, 192, 224, 238, 352, 395, 521, 661, 772, 853, 923, 995, 1003, 1046, 1049, 1118, 1144, 1266, 1276, 1312, 1330, 1372, 1387, 1426, 1480, 1509, 1734, 3045, 3046, 3088, 3103, 3153, 3181, 3770
Zero-point energy: 289 kJ/mol
Entropy at 298.15 K (vibrations below 60 cm^-1 counted as 60): 374.0 J/(mol K)
Rotational constants (GHz): 5.963, 1.115, 1.088